## Calculated reaction enthalpies from bond strengths (gas phase, 298.15 K, bond dissociation enthalpies in kJ/mol, machine-learned potential, ±2 kJ/mol)

CN(CN)C(=O)CC(F)F + hydrogen bromide, Br -> O=C(Br)CC(F)F + CNCN: ΔH 72.0 kJ/mol
  broken: C-N in CN(CN)C(=O)CC(F)F 387.4, Br-H in hydrogen bromide, Br 364.7
  formed: C-Br in O=C(Br)CC(F)F 288.4, N-H in CNCN 391.7

N#CC=CCC(=O)O + chloromethane, CCl -> COC(=O)CC=CC#N + hydrogen chloride, Cl: ΔH 9.2 kJ/mol
  broken: O-H in N#CC=CCC(=O)O 464.7, C-Cl in chloromethane, CCl 349.7
  formed: O-C in COC(=O)CC=CC#N 374.1, H-Cl in hydrogen chloride, Cl 431.1